Calculated reaction enthalpies from bond strengths (gas phase, 298.15 K, bond dissociation enthalpies in kcal/mol, ±0.5 kcal/mol):

CN(C)C1CC(Cl)C1 + ammonia, N → NCl + dimethylaminocyclobutane, CN(C)C1CCC1; broken Cl-C in CN(C)C1CC(Cl)C1 86.9, N-H in ammonia, N 107.2; formed Cl-N in NCl 61.3, C-H in dimethylaminocyclobutane, CN(C)C1CCC1 100.4; ΔH 194.1 - 161.7 = 32.4 kcal/mol